**Geometry (computed, isolated molecules, Å, at the energy minimum)**

CC(=O)Oc1ccc(-c2ccc([N+](=O)[O-])cc2)o1, C12H9NO5

Rotational constants (GHz): 1.670, 0.145, 0.134

27
C12H9NO5
C -5.530 0.232 0.681
C -4.423 -0.749 0.465
O -4.519 -1.937 0.381
O -3.231 -0.077 0.373
C -2.085 -0.770 0.178
C -1.725 -2.069 0.022
C -0.304 -2.029 -0.143
C 0.078 -0.725 -0.073
C 1.353 -0.042 -0.164
C 2.530 -0.775 -0.361
C 3.754 -0.136 -0.452
C 3.794 1.247 -0.342
N 5.086 1.929 -0.441
O 6.080 1.239 -0.616
O 5.093 3.148 -0.344
C 2.649 2.001 -0.144
C 1.427 1.351 -0.056
O -1.030 0.062 0.127
H -5.352 0.785 1.601
H -6.472 -0.300 0.739
H -5.548 0.948 -0.137
H -2.376 -2.919 0.023
H 0.344 -2.875 -0.296
H 2.488 -1.851 -0.445
H 4.669 -0.687 -0.607
H 2.724 3.074 -0.064
H 0.524 1.923 0.095

O=C(/C=C/c1ccc(F)cc1)CCl, C10H8ClFO

Rotational constants (GHz): 1.784, 0.249, 0.221

21
C10H8ClFO
O -3.437 -1.039 0.027
C -2.943 -0.015 0.454
C -1.501 0.290 0.376
C -0.658 -0.595 -0.178
C 0.784 -0.444 -0.342
C 1.497 0.648 0.170
C 2.865 0.755 -0.013
C 3.521 -0.244 -0.717
F 4.845 -0.140 -0.897
C 2.859 -1.340 -1.235
C 1.487 -1.431 -1.039
C -3.850 1.044 1.054
Cl -3.232 1.632 2.619
H -1.168 1.239 0.773
H -1.093 -1.518 -0.545
H 0.981 1.420 0.723
H 3.428 1.588 0.380
H 3.410 -2.095 -1.775
H 0.948 -2.281 -1.436
H -4.835 0.622 1.212
H -3.907 1.903 0.388